# Electron affinities of radicals (computed, isolated molecules, 298.15 K, machine-learned potential, ±0.4 kcal/mol)

radical	anion	electron affinity (kcal/mol)
[O]B(O)CON=O	O=NOCB([O-])O	77.7